Electron affinities of radicals (computed, isolated molecules, 298.15 K, ±0.5 kcal/mol)

| radical | anion | electron affinity (kcal/mol) |
| --- | --- | --- |
| CC(=O)CC([S])N=O | CC(=O)CC([S-])N=O | 68.4 |
| COC(=O)[C]1COC(C(C)C)C1 | COC(=O)[C-]1COC(C(C)C)C1 | 37.6 |
| [CH2]S(=O)(=O)c1nc(CC)cc(OC)n1 | [CH2-]S(=O)(=O)c1nc(CC)cc(OC)n1 | 53.5 |